Distorted molecules, calculated positions (Å) and forces (kJ/mol/Å, ±0.9). Atoms in the order of the SMILES, hydrogens last

# C=C[C@H](O/C=C\C1CC1)OC(F)(F)F

Energy above the relaxed shape: 76.5 kJ/mol

25
positions, forces
C 2.759 -1.061 -2.525 50.7 -126.9 12.3
C 1.775 -0.221 -2.334 -15.8 295.9 -76.1
C 0.399 -0.538 -1.864 30.8 130.8 59.5
O -0.012 0.380 -0.829 -78.0 -48.1 -176.3
C 0.748 0.404 0.263 -129.1 165.3 469.3
C 0.253 0.882 1.515 14.2 -155.1 -525.4
C -1.165 1.315 1.639 318.8 47.6 339.3
C -1.376 2.519 2.566 168.4 -16.8 16.5
C -1.739 1.167 3.023 -211.5 -68.9 -31.0
O 0.438 -1.837 -1.395 -141.0 -164.0 47.3
C -0.788 -2.462 -1.291 37.6 -36.3 -96.0
F -0.583 -3.731 -0.948 14.4 55.4 -29.0
F -1.464 -2.431 -2.469 63.0 -20.7 38.7
F -1.595 -1.926 -0.421 -18.6 46.6 76.9
H 3.725 -0.735 -2.892 -17.0 -12.2 6.9
H 2.580 -2.109 -2.285 38.5 17.5 -17.2
H 1.944 0.876 -2.589 -41.3 -141.5 42.6
H -0.343 -0.417 -2.649 -3.4 5.5 4.0
H 1.757 0.117 0.197 106.1 -44.6 -28.7
H 0.991 0.859 2.270 21.2 25.3 98.9
H -1.759 1.243 0.820 -152.5 -32.0 -204.1
H -0.457 2.985 3.005 -104.7 -42.5 -53.8
H -2.135 3.160 2.248 -95.0 101.5 -14.5
H -2.810 0.853 3.063 94.3 54.2 8.4
H -1.152 0.718 3.784 50.0 -35.9 31.4

Bond to hydrogen, length, relaxed length, force on H away from its neighbour:
C1–H15 1.084 1.080 -21.2
C1–H16 1.090 1.079 -26.9
C2–H17 1.139 1.083 -152.0
C3–H18 1.087 1.088 0.0
C5–H19 1.051 1.082 115.8
C6–H20 1.056 1.082 85.0
C7–H21 1.014 1.080 256.4
C8–H22 1.120 1.081 -124.7
C8–H23 1.043 1.080 135.9
C9–H24 1.117 1.078 -105.4
C9–H25 1.061 1.080 65.4

# CC(=O)OC[C@](O)(C#N)c1ccccc1

Energy above the relaxed shape: 779.7 kJ/mol

26
positions, forces
C 0.205 -3.356 3.188 908.8 165.6 -1898.1
C 0.018 -1.967 2.513 -187.6 307.7 186.8
O -0.593 -0.907 2.886 136.9 -428.2 76.4
O 0.672 -1.839 1.381 223.6 94.8 -85.5
C 0.857 -0.449 0.985 -437.3 -341.6 -580.6
C -0.630 0.018 0.079 -177.4 -472.7 704.5
O -1.649 0.579 1.093 66.0 139.2 -639.2
C -1.191 -1.294 -0.475 -147.4 -143.3 -15.0
N -1.771 -2.285 -0.798 184.8 278.1 87.8
C -0.272 0.909 -0.853 -86.9 1004.1 -177.0
C -0.435 2.418 -0.670 387.5 -393.0 -819.8
C 0.043 3.352 -1.802 -309.6 -124.9 720.0
C 0.596 2.906 -2.871 101.9 -491.7 -766.8
C 0.520 1.423 -3.220 -83.9 344.7 467.2
C 0.011 0.651 -2.112 454.6 -475.7 -707.1
H -0.153 -4.155 2.280 24.8 206.8 234.2
H 1.337 -3.619 2.961 -205.9 69.1 163.2
H -0.229 -3.500 3.901 -768.5 -269.1 1399.4
H 1.479 -0.283 0.132 109.9 -117.3 -10.8
H 0.981 0.279 1.619 54.2 303.3 416.3
H -1.397 0.180 1.850 114.1 -211.1 394.7
H -0.699 2.711 0.192 -212.3 253.7 578.9
H -0.167 4.360 -1.576 15.1 106.9 -3.8
H 0.807 3.415 -3.846 16.3 57.4 153.8
H 0.903 1.027 -4.144 -14.8 -16.2 8.0
H 0.364 -0.446 -2.435 -167.0 153.4 112.6

Bond to hydrogen, length, relaxed length, force on H away from its neighbour:
C1–H16 1.261 1.090 -306.6
C1–H17 1.184 1.086 -243.5
C1–H18 0.847 1.083 1617.5
C5–H19 1.069 1.085 54.4
C5–H20 0.973 1.090 504.9
O7–H21 0.892 0.970 461.6
C11–H22 0.948 1.079 664.0
C12–H23 1.054 1.080 98.4
C13–H24 1.120 1.080 -104.7
C14–H25 1.076 1.081 -6.2
C15–H26 1.197 1.082 -220.3